Deprotonation enthalpies, computed (gas phase, 298.15 K, ±1.8 kJ/mol):

CC(C)CSCC=O:

ion formed	atom	deprotonation enthalpy (kJ/mol)
CC(C)CS[CH-]C=O	C	1470.0

trifluoromethoxyacetylene (C#COC(F)(F)F):

ion formed	atom	deprotonation enthalpy (kJ/mol)
[C-]#COC(F)(F)F	C	1532.9

CC1CC1C(=O)O:

ion formed	atom	deprotonation enthalpy (kJ/mol)
CC1CC1C(=O)[O-]	O	1448.0
CC1C[C-]1C(=O)O	C	1597.1